Computed acidities (isolated molecules, 298.15 K, from a machine-learned potential, ±0.02 eV)

**N#CCCC(=O)C=CO**

ion formed,atom,deprotonation enthalpy (eV)
N#CCCC(=O)C=C[O-],O,14.368
N#CC[CH-]C(=O)C=CO,C,14.908
N#C[CH-]CC(=O)C=CO,C,15.653

**NC(=O)c1cc(N)on1**

ion formed,atom,deprotonation enthalpy (eV)
[NH-]c1cc(C(N)=O)no1,N,15.003
[NH-]C(=O)c1cc(N)on1,N,15.505

**c1nncc2c1CN2**

ion formed,atom,deprotonation enthalpy (eV)
c1nncc2c1C[N-]2,N,15.148

**Cc1cnccc1CO**

ion formed,atom,deprotonation enthalpy (eV)
Cc1cnccc1C[O-],O,15.745

**SN1CCC(C2CC2)C1**

ion formed,atom,deprotonation enthalpy (eV)
[S-]N1CCC(C2CC2)C1,S,15.307

**NC1CNC(=O)C1**

ion formed,atom,deprotonation enthalpy (eV)
NC1C[N-]C(=O)C1,N,15.593
NC1[CH-]C(=O)NC1,C,16.097
[NH-]C1CNC(=O)C1,N,16.608